## Calculated enthalpies of isomers (gas phase, 298.15 K)

### C13H9BClN3O4 (±0.3 kcal/mol)

isomer	ΔH relative to the lowest isomer listed (kcal/mol)
O=[N+]([O-])c1cc(C#Cc2ccc(/C=C\B(O)O)cc2Cl)n[nH]1	4.4
O=[N+]([O-])c1cc(C#Cc2ccc(/C=C/B(O)O)cc2Cl)n[nH]1	0.0

### C9H17N (±0.2 kcal/mol)

isomer	ΔH relative to the lowest isomer listed (kcal/mol)
C=CC[C@H]1CC[C@@H](CN)C1	0.0
C=CC[C@H]1CC[C@H](CN)C1	0.1

### C6H9F3O2 (±0.2 kcal/mol)

isomer	ΔH relative to the lowest isomer listed (kcal/mol)
OC[C@H]1C[C@@H](C(F)(F)F)CO1	0.8
OC[C@H]1C[C@H](C(F)(F)F)CO1	0.0

### C16H23NO2S3 (±0.3 kcal/mol)

isomer	ΔH relative to the lowest isomer listed (kcal/mol)
CN(c1ccccc1)[C@H]1CS[C@]2(S(C)(=O)=O)CCSCC[C@H]12	1.2
CN(c1ccccc1)[C@H]1CS[C@@]2(S(C)(=O)=O)CCSCC[C@@H]12	3.1
CN(c1ccccc1)[C@H]1CS[C@@]2(S(C)(=O)=O)CCSCC[C@H]12	0.0
CN(c1ccccc1)[C@H]1CS[C@]2(S(C)(=O)=O)CCSCC[C@@H]12	2.7

### C13H12F2N4O3 (±0.3 kcal/mol)

isomer	ΔH relative to the lowest isomer listed (kcal/mol)
N[C@H]1Cc2ocnc2[C@H]1Nc1cccc(C(F)F)c1[N+](=O)[O-]	0.0
N[C@H]1Cc2ocnc2[C@@H]1Nc1cccc(C(F)F)c1[N+](=O)[O-]	0.1

### C9H9NO4S (±0.7 kcal/mol)

isomer	ΔH relative to the lowest isomer listed (kcal/mol)
O=C(O)C/C=N\OC(=O)Cc1cccs1	22.9
COC(=O)[C@H]1CS[C@@H]2Oc3oncc3[C@@H]21	42.5
O=C(O)c1c[nH]c(C(=O)[C@H]2CCOS2)c1	0.0
CSCOC(=O)c1cccc([N+](=O)[O-])c1	54.1
CS(=O)(=O)/C=C/c1ccc([N+](=O)[O-])cc1	76.4
COC(=O)c1cc(SC)ccc1[N+](=O)[O-]	58.3